# Enthalpies of isomers, calculated (gas phase, 298.15 K, ±1.1 kJ/mol)

## C8H5F4NO

{"isomer": "O/N=C\\c1cc(C(F)(F)F)ccc1F", "enthalpy_above_the_lowest_of_these_kj_per_mol": 9}
{"isomer": "O/N=C/c1cc(C(F)(F)F)ccc1F", "enthalpy_above_the_lowest_of_these_kj_per_mol": 0}

## C10H12BrClF3N5O2

{"isomer": "FC(F)(F)O[C@]1(Br)CCOCCC[C@]1(Cl)/C=N\\c1nnn[nH]1", "enthalpy_above_the_lowest_of_these_kj_per_mol": 15}
{"isomer": "FC(F)(F)O[C@]1(Br)CCOCCC[C@@]1(Cl)/C=N\\c1nnn[nH]1", "enthalpy_above_the_lowest_of_these_kj_per_mol": 15}
{"isomer": "FC(F)(F)O[C@]1(Br)CCOCCC[C@]1(Cl)/C=N/c1nnn[nH]1", "enthalpy_above_the_lowest_of_these_kj_per_mol": 1}
{"isomer": "FC(F)(F)O[C@]1(Br)CCOCCC[C@@]1(Cl)/C=N/c1nnn[nH]1", "enthalpy_above_the_lowest_of_these_kj_per_mol": 0}

## C12H18N2O2Si

{"isomer": "C[Si](C)(C)CC(=O)O/N=C\\c1ccc(N)cc1", "enthalpy_above_the_lowest_of_these_kj_per_mol": 7}
{"isomer": "C[Si](C)(C)CC(=O)O/N=C/c1ccc(N)cc1", "enthalpy_above_the_lowest_of_these_kj_per_mol": 0}